## Bond dissociation enthalpy by substituent, calculated (isolated molecules, 298.15 K, from a machine-learned potential, ±2 kJ/mol)

substituent,molecule,product,bond dissociation enthalpy (kJ/mol)
benzyl,CSCNCCc1ccccc1,CSCN[CH]Cc1ccccc1 + [H],386.9
carboxy,CSCNCC(=O)O,CSCN[CH]C(=O)O + [H],343.3
H,CNCSC,[CH2]NCSC + [H],391.0
acetyl,CSCNCC(C)=O,CSCN[CH]C(C)=O + [H],323.9
chloro,CSCNCCl,CSCN[CH]Cl + [H],403.5
dimethylamino,CSCNCN(C)C,CSCN[CH]N(C)C + [H],382.4
methylthio,CSCNCSC,CS[CH]NCSC + [H],375.1
ethynyl,C#CCNCSC,C#C[CH]NCSC + [H],342.5
ethyl,CCCNCSC,CC[CH]NCSC + [H],388.2
tert-butyl,CSCNCC(C)(C)C,CSCN[CH]C(C)(C)C + [H],389.6
aminomethyl,CSCNCCN,CSCN[CH]CN + [H],381.9
methyl,CCNCSC,C[CH]NCSC + [H],387.1

substituent,molecule,product,bond dissociation enthalpy (kJ/mol)
tert-butyl,CC(C)(C)C1CCN(S(C)(=O)=O)C1,CC(C)(C)C1[CH]CN(S(C)(=O)=O)C1 + [H],408.3
cyano,CS(=O)(=O)N1CCC(C#N)C1,CS(=O)(=O)N1C[CH]C(C#N)C1 + [H],422.2
benzyl,CS(=O)(=O)N1CCC(Cc2ccccc2)C1,CS(=O)(=O)N1C[CH]C(Cc2ccccc2)C1 + [H],413.5
H,CS(=O)(=O)N1CCCC1,CS(=O)(=O)N1C[CH]CC1 + [H],410.8
cyclopropyl,CS(=O)(=O)N1CCC(C2CC2)C1,CS(=O)(=O)N1C[CH]C(C2CC2)C1 + [H],412.0
fluoro,CS(=O)(=O)N1CCC(F)C1,CS(=O)(=O)N1C[CH]C(F)C1 + [H],418.8
carbamoyl,CS(=O)(=O)N1CCC(C(N)=O)C1,CS(=O)(=O)N1C[CH]C(C(N)=O)C1 + [H],420.1
methoxycarbonyl,COC(=O)C1CCN(S(C)(=O)=O)C1,COC(=O)C1[CH]CN(S(C)(=O)=O)C1 + [H],412.6
mercapto,CS(=O)(=O)N1CCC(S)C1,CS(=O)(=O)N1C[CH]C(S)C1 + [H],410.9
bromo,CS(=O)(=O)N1CCC(Br)C1,CS(=O)(=O)N1C[CH]C(Br)C1 + [H],405.1
ethynyl,C#CC1CCN(S(C)(=O)=O)C1,C#CC1[CH]CN(S(C)(=O)=O)C1 + [H],415.6
dimethylamino,CN(C)C1CCN(S(C)(=O)=O)C1,CN(C)C1[CH]CN(S(C)(=O)=O)C1 + [H],414.8

substituent,molecule,product,bond dissociation enthalpy (kJ/mol)
2-furyl,O=C(Cc1cccs1)NCc1ccco1,O=[C]NCc1ccco1 + [CH2]c1cccs1,309.7
H,CNC(=O)Cc1cccs1,CN[C]=O + [CH2]c1cccs1,307.7
silyl,O=C(Cc1cccs1)NC[SiH3],O=[C]NC[SiH3] + [CH2]c1cccs1,309.8
acetamido,CC(=O)NCNC(=O)Cc1cccs1,CC(=O)NCN[C]=O + [CH2]c1cccs1,311.4
trifluoromethyl,O=C(Cc1cccs1)NCC(F)(F)F,O=[C]NCC(F)(F)F + [CH2]c1cccs1,314.6
fluoromethyl,O=C(Cc1cccs1)NCCF,O=[C]NCCF + [CH2]c1cccs1,311.0